Calculated isomers (isolated molecules, 298.15 K, ±1.3 kJ/mol)

**C19H30O2**

isomer,relative enthalpy (kJ/mol)
C(=C/[C@]12CCCCO[C@H]1CCO2)/[C@H]1CCC[C@H]2CCC[C@@H]21,0
C(=C/[C@]12CCCCO[C@H]1CCO2)/[C@@H]1CCC[C@H]2CCC[C@@H]21,11
C(=C/[C@]12CCCCO[C@H]1CCO2)/[C@@H]1CCC[C@@H]2CCC[C@@H]21,11
C(=C/[C@]12CCCCO[C@H]1CCO2)/[C@H]1CCC[C@@H]2CCC[C@H]21,16

**C7H14S**

isomer,relative enthalpy (kJ/mol)
CC[C@H]1CCCSC1,0
CC[C@H]1CCC[C@@H]1S,11
CSC1(C)CCCC1,16
CC(C)C/C=C/CS,66
CC(C)[C@H]1CC[C@@H]1S,78
CS[C@H]1C[C@@H]1C(C)C,96

**C17H27N2OPS**

isomer,relative enthalpy (kJ/mol)
C[C@H](C[P@@](C)c1cc(NN)ccc1O)[C@]12CC[C@H]1CCCS2,0
C[C@H](C[P@](C)c1cc(NN)ccc1O)[C@@]12CC[C@@H]1CCCS2,20
C[C@H](C[P@](C)c1cc(NN)ccc1O)[C@@]12CC[C@H]1CCCS2,55
C[C@H](C[P@](C)c1cc(NN)ccc1O)[C@]12CC[C@@H]1CCCS2,55

**C13H15NO**

isomer,relative enthalpy (kJ/mol)
C=Cc1cccc(/C=C/CNC(C)=O)c1,0
C=Cc1cccc(/C=C\CNC(C)=O)c1,2